Enthalpies of isomers, calculated (gas phase, 298.15 K, ±0.011 eV)

C12H14ClNO

{"isomer": "C=CO[C@@H](/C=C/CN)c1ccc(Cl)cc1", "relative_enthalpy_ev": 0.000}
{"isomer": "C=CO[C@@H](/C=C\\CN)c1ccc(Cl)cc1", "relative_enthalpy_ev": 0.064}

C11H16F3NO

{"isomer": "C=C[C@@]12CCN[C@@H]1OC[C@@H](C(F)(F)F)CC2", "relative_enthalpy_ev": 0.000}
{"isomer": "C=C[C@@]12CCN[C@@H]1OC[C@H](C(F)(F)F)CC2", "relative_enthalpy_ev": 0.069}
{"isomer": "C=C[C@@]12CCN[C@H]1OC[C@H](C(F)(F)F)CC2", "relative_enthalpy_ev": 0.224}
{"isomer": "C=C[C@@]12CCN[C@H]1OC[C@@H](C(F)(F)F)CC2", "relative_enthalpy_ev": 0.234}